Conformers, calculated (gas phase, atoms numbered as in the SMILES, hydrogens last, from a machine-learned potential, ±0.1 kcal/mol):

CO/C(=N/O)n1nnnc1O

| conformer | shape | relative energy (kcal/mol) |
| --- | --- | --- |
| 1 | C1-O2-C3-N4 5°; C3-N4-O5-H15 180°; O2-C3-N6-N7 62°; N9-C10-O11-H16 1° | 0.00 |
| 2 | C1-O2-C3-N4 0°; C3-N4-O5-H15 0°; O2-C3-N6-N7 -179°; N9-C10-O11-H16 180°; hydrogen bond O5-H···N7 1.84 Å | 0.54 |
| 3 | C1-O2-C3-N4 3°; C3-N4-O5-H15 -180°; O2-C3-N6-N7 -108°; N9-C10-O11-H16 0° | 0.80 |
| 4 | C1-O2-C3-N4 0°; C3-N4-O5-H15 0°; O2-C3-N6-N7 -179°; N9-C10-O11-H16 0°; hydrogen bond O5-H···N7 1.82 Å | 2.21 |
| 5 | C1-O2-C3-N4 2°; C3-N4-O5-H15 178°; O2-C3-N6-N7 -148°; N9-C10-O11-H16 165° | 2.60 |

CO/C(=N\O)n1nnnc1O

| conformer | shape | relative energy (kcal/mol) |
| --- | --- | --- |
| 1 | C1-O2-C3-N4 39°; C3-N4-O5-H15 -178°; O2-C3-N6-N7 17°; N9-C10-O11-H16 173°; hydrogen bond O11-H···N4 1.89 Å | 0.00 |
| 2 | C1-O2-C3-N4 137°; C3-N4-O5-H15 3°; O2-C3-N6-N7 -15°; N9-C10-O11-H16 -170°; hydrogen bond O11-H···N4 1.89 Å | 0.37 |
| 3 | C1-O2-C3-N4 41°; C3-N4-O5-H15 179°; O2-C3-N6-N7 50°; N9-C10-O11-H16 -1° | 2.07 |
| 4 | C1-O2-C3-N4 -41°; C3-N4-O5-H15 -177°; O2-C3-N6-N7 130°; N9-C10-O11-H16 0° | 2.75 |
| 5 | C1-O2-C3-N4 -38°; C3-N4-O5-H15 -177°; O2-C3-N6-N7 162°; N9-C10-O11-H16 -169° | 4.59 |

CN[C@H]1O[C@H](OC)[C@H]2[C@@H]1CCN2C(=O)CC1CCCCC1

| conformer | shape | relative energy (kcal/mol) |
| --- | --- | --- |
| 1 | C1-N2-C3-O4 -51°; O4-C5-O6-C7 73°; C11-N12-C13-O14 165°; N12-C13-C15-C16 -168°; C13-C15-C16-C17 71°; C15 on C16 equatorial | 0.00 |
| 2 | C1-N2-C3-O4 -55°; O4-C5-O6-C7 71°; C11-N12-C13-O14 174°; N12-C13-C15-C16 -165°; C13-C15-C16-C17 71°; C15 on C16 equatorial | 0.11 |
| 3 | C1-N2-C3-O4 160°; O4-C5-O6-C7 71°; C11-N12-C13-O14 171°; N12-C13-C15-C16 -101°; C13-C15-C16-C17 61°; C15 on C16 equatorial | 4.35 |
| 4 | C1-N2-C3-O4 159°; O4-C5-O6-C7 147°; C11-N12-C13-O14 4°; N12-C13-C15-C16 -161°; C13-C15-C16-C17 -169°; C15 on C16 equatorial | 5.51 |
| 5 | C1-N2-C3-O4 160°; O4-C5-O6-C7 145°; C11-N12-C13-O14 3°; N12-C13-C15-C16 87°; C13-C15-C16-C17 -173°; C15 on C16 equatorial | 6.27 |

COC(=O)/C(=C(\C#CS)NO)c1cccc2ncnnc12

| conformer | shape | relative energy (kcal/mol) |
| --- | --- | --- |
| 1 | C1-O2-C3-O4 3°; O2-C3-C5-C6 -173°; C5-C6-N10-O11 -141°; C6-N10-O11-H27 -111°; C3-C5-C12-C13 -112° | 0.00 |
| 2 | C1-O2-C3-O4 4°; O2-C3-C5-C6 -167°; C5-C6-N10-O11 44°; C6-N10-O11-H27 -111°; C3-C5-C12-C13 -116° | 0.15 |
| 3 | C1-O2-C3-O4 4°; O2-C3-C5-C6 -170°; C5-C6-N10-O11 -139°; C6-N10-O11-H27 -113°; C3-C5-C12-C13 -114° | 0.47 |
| 4 | C1-O2-C3-O4 0°; O2-C3-C5-C6 30°; C5-C6-N10-O11 45°; C6-N10-O11-H27 -109°; C3-C5-C12-C13 -119° | 1.50 |

CP(C)c1ncncc1S(=O)(=O)c1cnno1

| conformer | shape | relative energy (kcal/mol) |
| --- | --- | --- |
| 1 | C1-P2-C4-N5 -8°; C8-C9-S10-O11 -9°; C9-S10-C13-C14 110° | 0.00 |
| 2 | C1-P2-C4-N5 92°; C8-C9-S10-O11 -7°; C9-S10-C13-C14 118° | 0.01 |
| 3 | C1-P2-C4-N5 95°; C8-C9-S10-O11 -15°; C9-S10-C13-C14 -116° | 1.88 |
| 4 | C1-P2-C4-N5 11°; C8-C9-S10-O11 132°; C9-S10-C13-C14 42° | 2.50 |
| 5 | C1-P2-C4-N5 -20°; C8-C9-S10-O11 -159°; C9-S10-C13-C14 135° | 2.94 |

CS(=O)(=O)CNc1cccc(S(C)(=O)=O)c1

| conformer | shape | relative energy (kcal/mol) |
| --- | --- | --- |
| 1 | C1-S2-C5-N6 72°; S2-C5-N6-C7 -85°; C5-N6-C7-C8 159°; C10-C11-S12-C13 -80° | 0.00 |
| 2 | C1-S2-C5-N6 68°; S2-C5-N6-C7 -85°; C5-N6-C7-C8 -38°; C10-C11-S12-C13 -90° | 0.15 |
| 3 | C1-S2-C5-N6 72°; S2-C5-N6-C7 -83°; C5-N6-C7-C8 -36°; C10-C11-S12-C13 91° | 0.38 |
| 4 | C1-S2-C5-N6 72°; S2-C5-N6-C7 179°; C5-N6-C7-C8 -165°; C10-C11-S12-C13 90° | 0.43 |
| 5 | C1-S2-C5-N6 -166°; S2-C5-N6-C7 -75°; C5-N6-C7-C8 167°; C10-C11-S12-C13 -99° | 0.57 |